A distorted molecule, calculated positions (bohr), relaxed positions (bohr), forces (hartree/bohr, ±0.00018) and work on the way back, half of force times distance (hartree). Atoms in the order of the SMILES, hydrogens last

**O=C[C@@H](/C=C\[N+](=O)[O-])[N+](=O)[O-]**

atom x y z x0 y0 z0 Fx Fy Fz work
O1 0.596 -4.070 -0.073 0.596 -4.070 -0.073 -0.0003 0.0014 -0.0008 0.0000
C2 0.198 -2.659 -1.794 0.198 -2.659 -1.794 -0.0011 -0.0035 -0.0035 0.0000
C3 0.084 0.239 -1.458 0.084 0.239 -1.458 -0.0440 -0.0234 -0.0297 0.0000
C4 0.730 0.961 1.011 1.106 1.121 1.000 0.1771 0.0722 -0.0648 0.0394
C5 0.011 0.920 3.250 0.011 0.920 3.250 -0.0610 -0.0162 0.0837 0.0000
N6 -2.489 -0.137 3.659 -2.489 -0.137 3.659 -0.0106 -0.0030 0.0171 0.0000
O7 -3.761 -0.748 1.822 -3.761 -0.748 1.822 0.0002 0.0000 0.0008 0.0000
O8 -3.158 -0.316 5.858 -3.158 -0.316 5.858 -0.0035 -0.0015 0.0017 0.0000
N9 1.517 1.333 -3.667 1.517 1.333 -3.667 0.0088 0.0070 0.0047 0.0000
O10 3.531 2.385 -3.302 3.531 2.385 -3.302 -0.0017 -0.0012 0.0008 0.0000
O11 0.528 0.986 -5.721 0.528 0.986 -5.721 -0.0008 -0.0013 0.0042 0.0000
H12 -0.139 -3.290 -3.744 -0.139 -3.290 -3.744 0.0006 -0.0003 0.0000 0.0000
H13 -1.871 0.782 -1.779 -1.871 0.782 -1.779 -0.0028 -0.0037 -0.0096 0.0000
H14 2.979 1.934 0.952 2.979 1.934 0.952 -0.0646 -0.0279 -0.0001 0.0000
H15 0.870 1.518 4.995 0.870 1.518 4.995 0.0035 0.0013 -0.0045 0.0000

Sum of the work: 0.0394 hartree. Energy above the relaxed shape: 0.0447 hartree